Computed positions (bohr) and forces (hartree/bohr, ±0.00018), a distorted molecule. Atoms in the order of the SMILES, hydrogens last

**CC(C)(C)[C@H]1COC(=O)[C@@H]1Cl**

Energy above the relaxed shape: 0.2275 hartree

atom x y z Fx Fy Fz
C1 2.801 -0.547 1.382 -0.0595 -0.0086 0.0499
C2 0.031 1.009 1.301 0.0824 -0.1311 -0.0130
C3 0.840 3.536 1.415 -0.0387 0.1239 -0.0245
C4 -1.178 0.095 3.720 -0.1155 0.0278 -0.0982
C5 -1.480 0.124 -1.329 0.0029 0.2537 0.1273
C6 -0.038 0.765 -3.550 -0.1023 -0.0440 -0.0579
O7 1.099 -1.391 -4.346 0.0215 -0.0864 0.0115
C8 0.147 -3.550 -2.801 0.0776 -0.0793 -0.1415
O9 0.770 -5.877 -3.537 -0.0393 0.1424 0.0651
C10 -1.822 -2.281 -1.369 -0.0685 -0.2570 0.0594
Cl11 -4.650 -3.092 -3.015 -0.0190 -0.0055 -0.0138
H12 2.769 -2.558 1.288 -0.0117 -0.0184 -0.0048
H13 3.986 -0.235 3.022 -0.0142 0.0090 0.0207
H14 4.031 0.048 0.124 0.0507 0.0307 -0.0806
H15 -1.183 4.639 1.096 0.0470 -0.0081 0.0211
H16 2.015 4.550 -0.108 -0.0133 -0.0319 0.0148
H17 1.818 4.046 3.197 -0.0152 -0.0025 -0.0074
H18 -1.718 -1.845 3.810 0.0005 -0.0126 -0.0032
H19 -3.065 1.305 3.688 0.0222 -0.0285 0.0059
H20 -0.471 0.667 5.310 0.0590 0.0308 0.0875
H21 -3.201 1.644 -1.078 0.0303 -0.0494 -0.0101
H22 1.189 2.073 -3.325 0.0813 0.0933 0.0139
H23 -1.583 1.308 -4.901 0.0218 0.0015 -0.0038
H24 -1.980 -3.761 0.330 -0.0003 0.0501 -0.0186

Bond to hydrogen, length, relaxed length, force on H away from its neighbour:
C1–H12 2.013 2.062 0.0188
C1–H13 2.047 2.059 0.0097
C1–H14 1.857 2.061 0.0980
C3–H15 2.326 2.060 -0.0476
C3–H16 2.174 2.058 -0.0324
C3–H17 2.096 2.062 -0.0140
C4–H18 2.016 2.059 0.0118
C4–H19 2.242 2.062 -0.0342
C4–H20 1.832 2.059 0.1083
C5–H21 2.310 2.060 -0.0562
C6–H22 1.807 2.050 0.1244
C6–H23 2.123 2.058 -0.0131
C10–H24 2.259 2.045 -0.0468